## Calculated heats of reaction (isolated molecules, 298.15 K, ±0.5 to 1.1 kcal/mol)

| reaction | type | heat of reaction (kcal/mol) | ΔG (kcal/mol) | log10 K |
| --- | --- | --- | --- | --- |
| C#CCCC(C)C(=O)O + C = C#CCC + CC(C)C(=O)O | exchange of groups with methane | 3.4 | 1.1 | -0.8 |
| C#CCCC(C)C(=O)O + ClCl = C#CCC(Cl)C(C)C(=O)O + Cl | chlorination of a saturated carbon | -29.3 | -28.6 | 20.9 |
| C#CCCC(C)C(=O)O + CN = C#CCCC(C)C(=O)NC + O | condensation of the acid with methylamine | -7.8 | -7.1 | 5.2 |
| C#CCCC(C)C(=O)O + CO = C#CCCC(C)C(=O)OC + O | esterification with methanol | -5.0 | -3.7 | 2.7 |
| C#CCCC(C)C(=O)O + ClCl = C#CC(Cl)CC(C)C(=O)O + Cl | chlorination of a saturated carbon | -26.8 | -26.2 | 19.2 |
| C#CCCC(C)C(=O)O + [H][H] = C=CCCC(C)C(=O)O | hydrogenation of the C#C bond to C=C | -39.5 | -30.8 | 22.5 |
| C#CCCC(C)C(=O)O = C#CCCCC + O=C=O | loss of carbon dioxide | -5.1 | -16.1 | 11.8 |
| C#CC1COC(=O)C1Cl + ClCl = C#CC1(Cl)COC(=O)C1Cl + Cl | chlorination of a saturated carbon | -25.7 | -24.8 | 18.2 |
| C#CC1COC(=O)C1Cl = C#CC1=CC(=O)OC1 + Cl | loss of hydrogen chloride | 2.9 | -7.9 | 5.8 |
| C#CC1COC(=O)C1Cl + [H][H] = C=CC1COC(=O)C1Cl | hydrogenation of the C#C bond to C=C | -42.2 | -33.3 | 24.4 |
| C#CC1COC(=O)C1Cl + C = C#C + CC1COC(=O)C1Cl | exchange of groups with methane | 4.0 | 4.1 | -3.0 |
| C#CC1COC(=O)C1Cl + O = C#CC1COC(=O)C1O + Cl | exchange of chlorine for hydroxyl | 0.8 | 1.3 | -0.9 |
| C#CC1COC(=O)C1Cl + ClCl = C#CC1C(Cl)OC(=O)C1Cl + Cl | chlorination of a saturated carbon | -28.8 | -28.3 | 20.7 |
| CC(C)N1CCCC1F + ClCl = CC(C)N1CCC(Cl)C1F + Cl | chlorination of a saturated carbon | -29.6 | -28.7 | 21.0 |
| CC(C)N1CCCC1F + C = CC + CCN1CCCC1F | exchange of groups with methane | 4.6 | 3.4 | -2.5 |
| CC(C)N1CCCC1F + ClCl = CC(C)N1C(F)CCC1Cl + Cl | chlorination of a saturated carbon | -34.9 | -33.8 | 24.8 |
| FC(F)(F)c1ccc(C=Cc2ccccc2)cc1 + O = OC(Cc1ccc(C(F)(F)F)cc1)c1ccccc1 | addition of water to the C=C bond | -6.4 | 5.3 | -3.9 |
| FC(F)(F)c1ccc(C=Cc2ccccc2)cc1 + ClCl = FC(F)(F)c1ccc(C=Cc2ccccc2)cc1Cl + Cl | chlorination of the aromatic ring | -26.2 | -25.6 | 18.8 |
| FC(F)(F)c1ccc(C=Cc2ccccc2)cc1 + Cl = FC(F)(F)c1ccc(CC(Cl)c2ccccc2)cc1 | addition of hydrogen chloride to the C=C bond | -10.5 | 0.8 | -0.6 |
| FC(F)(F)c1ccc(C=Cc2ccccc2)cc1 + Br = FC(F)(F)c1ccc(CC(Br)c2ccccc2)cc1 | addition of hydrogen bromide to the C=C bond | -12.6 | -1.3 | 0.9 |
| FC(F)(F)c1ccc(C=Cc2ccccc2)cc1 + C=CC=C = FC(F)(F)c1ccc(C2CC=CCC2c2ccccc2)cc1 | Diels-Alder reaction with 1,3-butadiene | -35.3 | -20.0 | 14.6 |
| FC(F)(F)c1ccc(C=Cc2ccccc2)cc1 + Cl = FC(F)(F)c1ccc(C(Cl)Cc2ccccc2)cc1 | addition of hydrogen chloride to the C=C bond | -10.3 | 0.9 | -0.7 |
| FC(F)(F)c1ccc(C=Cc2ccccc2)cc1 + C = C=Cc1ccc(C(F)(F)F)cc1 + Cc1ccccc1 | exchange of groups with methane | 7.7 | 4.3 | -3.2 |
| FC(F)(F)c1ccc(C=Cc2ccccc2)cc1 + O[N+](=O)[O-] = O=[N+]([O-])c1ccc(C=Cc2ccc(C(F)(F)F)cc2)cc1 + O | nitration of the aromatic ring with nitric acid | -30.4 | -28.8 | 21.1 |
| CC(C)(C)COCO + C = CC + CC(C)COCO | exchange of groups with methane | 5.4 | 4.0 | -3.0 |
| CC(C)(C)COCO + ClCl = CC(C)(C)C(Cl)OCO + Cl | chlorination of a saturated carbon | -33.8 | -32.9 | 24.1 |
| CC(C)(C)COCO + ClCl = CC(C)(C)COC(O)Cl + Cl | chlorination of a saturated carbon | -34.5 | -33.9 | 24.9 |
| CC(C)(C)COCO + C = CC(C)(C)C + COCO | exchange of groups with methane | 5.4 | 4.8 | -3.5 |
| CC(C)(C)COCO = CC(C)(C)COC=O + [H][H] | loss of hydrogen from the alcohol | 3.0 | -5.5 | 4.0 |
| NC(=O)c1cc(C(=O)O)on1 + CN = CNC(=O)c1cc(C(N)=O)no1 + O | condensation of the acid with methylamine | -10.6 | -10.1 | 7.4 |
| NC(=O)c1cc(C(=O)O)on1 + O = N + O=C(O)c1cc(C(=O)O)on1 | hydrolysis of the C(=O)-N bond | 5.8 | 6.1 | -4.5 |
| NC(=O)c1cc(C(=O)O)on1 + C = Cc1cc(C(=O)O)on1 + NC=O | exchange of groups with methane | 6.2 | 3.7 | -2.7 |
| NC(=O)c1cc(C(=O)O)on1 + O[N+](=O)[O-] = NC(=O)c1noc(C(=O)O)c1[N+](=O)[O-] + O | nitration of the aromatic ring with nitric acid | -14.3 | -13.1 | 9.6 |
| NC(=O)c1cc(C(=O)O)on1 + CO = COC(=O)c1cc(C(N)=O)no1 + O | esterification with methanol | -5.6 | -4.4 | 3.2 |
| NC(=O)c1cc(C(=O)O)on1 + C = Cc1cc(C(N)=O)no1 + O=CO | exchange of groups with methane | 1.3 | -1.1 | 0.8 |
| NC(=O)c1cc(C(=O)O)on1 + ClCl = NC(=O)c1noc(C(=O)O)c1Cl + Cl | chlorination of the aromatic ring | -20.6 | -20.0 | 14.7 |
| NC(=O)c1cc(C(=O)O)on1 = NC(=O)c1ccon1 + O=C=O | loss of carbon dioxide | -9.0 | -19.6 | 14.3 |
| C=Cc1ccnc(O)c1 + Cl = CC(Cl)c1ccnc(O)c1 | addition of hydrogen chloride to the C=C bond | -13.8 | -2.9 | 2.2 |
| C=Cc1ccnc(O)c1 + O = CC(O)c1ccnc(O)c1 | addition of water to the C=C bond | -9.9 | 1.4 | -1.0 |
| C=Cc1ccnc(O)c1 + Cl = Oc1cc(CCCl)ccn1 | addition of hydrogen chloride to the C=C bond | -12.7 | -2.4 | 1.7 |
| C=Cc1ccnc(O)c1 + O[N+](=O)[O-] = C=Cc1cc(O)ncc1[N+](=O)[O-] + O | nitration of the aromatic ring with nitric acid | -25.2 | -23.6 | 17.3 |
| C=Cc1ccnc(O)c1 + O[N+](=O)[O-] = C=Cc1ccnc(O)c1[N+](=O)[O-] + O | nitration of the aromatic ring with nitric acid | -22.8 | -20.6 | 15.1 |
| C=Cc1ccnc(O)c1 + ClCl = C=Cc1cc(O)nc(Cl)c1 + Cl | chlorination of the aromatic ring | -30.3 | -29.9 | 21.9 |
| C=Cc1ccnc(O)c1 + C = C=C + Cc1ccnc(O)c1 | exchange of groups with methane | 6.3 | 4.9 | -3.6 |
| C=Cc1ccnc(O)c1 + Br = Oc1cc(CCBr)ccn1 | addition of hydrogen bromide to the C=C bond | -14.9 | -4.5 | 3.3 |
| COc1cccc(C(=O)OCN(C)C)c1 + O[N+](=O)[O-] = COc1cc(C(=O)OCN(C)C)ccc1[N+](=O)[O-] + O | nitration of the aromatic ring with nitric acid | -23.9 | -23.1 | 16.9 |
| COc1cccc(C(=O)OCN(C)C)c1 + O = CN(C)CO + COc1cccc(C(=O)O)c1 | hydrolysis of the C(=O)-O bond | 4.7 | 2.6 | -1.9 |
| COc1cccc(C(=O)OCN(C)C)c1 + C = CN(C)COC=O + COc1cccc(C)c1 | exchange of groups with methane | 11.0 | 7.2 | -5.3 |
| COc1cccc(C(=O)OCN(C)C)c1 + ClCl = COc1cccc(C(=O)OC(Cl)N(C)C)c1 + Cl | chlorination of a saturated carbon | -31.6 | -31.0 | 22.7 |
| COc1cccc(C(=O)OCN(C)C)c1 + O[N+](=O)[O-] = COc1cc(C(=O)OCN(C)C)cc([N+](=O)[O-])c1 + O | nitration of the aromatic ring with nitric acid | -29.8 | -28.3 | 20.8 |
| COc1cccc(C(=O)OCN(C)C)c1 + ClCl = CN(C)COC(=O)c1cccc(OCCl)c1 + Cl | chlorination of a saturated carbon | -29.6 | -29.1 | 21.4 |
| COc1cccc(C(=O)OCN(C)C)c1 + ClCl = COc1cc(C(=O)OCN(C)C)ccc1Cl + Cl | chlorination of the aromatic ring | -27.4 | -26.7 | 19.6 |
| COc1cccc(C(=O)OCN(C)C)c1 + ClCl = COc1cccc(C(=O)OCN(C)C)c1Cl + Cl | chlorination of the aromatic ring | -22.2 | -21.5 | 15.8 |
| CC(=O)Nc1ccc(F)s1 + C = CC + O=CNc1ccc(F)s1 | exchange of groups with methane | 9.2 | 9.1 | -6.7 |
| CC(=O)Nc1ccc(F)s1 + O[N+](=O)[O-] = CC(=O)Nc1sc(F)cc1[N+](=O)[O-] + O | nitration of the aromatic ring with nitric acid | -34.0 | -31.9 | 23.4 |
| CC(=O)Nc1ccc(F)s1 + ClCl = CC(=O)Nc1sc(F)cc1Cl + Cl | chlorination of the aromatic ring | -29.1 | -28.5 | 20.9 |
| CC(=O)Nc1ccc(F)s1 + ClCl = O=C(CCl)Nc1ccc(F)s1 + Cl | chlorination of a saturated carbon | -26.7 | -25.4 | 18.6 |
| CC(=O)Nc1ccc(F)s1 + O[N+](=O)[O-] = CC(=O)Nc1cc([N+](=O)[O-])c(F)s1 + O | nitration of the aromatic ring with nitric acid | -25.5 | -24.1 | 17.6 |
| CC(=O)Nc1ccc(F)s1 + ClCl = CC(=O)Nc1cc(Cl)c(F)s1 + Cl | chlorination of the aromatic ring | -26.0 | -25.5 | 18.7 |
| CC(=O)Nc1ccc(F)s1 + O = CC(=O)O + Nc1ccc(F)s1 | hydrolysis of the C(=O)-N bond | 3.6 | 2.1 | -1.5 |
| CC(=O)CC1CCCO1 + C = CC + O=CCC1CCCO1 | exchange of groups with methane | 10.1 | 9.8 | -7.2 |
| CC(=O)CC1CCCO1 + C = CC=O + CCC1CCCO1 | exchange of groups with methane | 9.5 | 7.9 | -5.8 |
| CC(=O)CC1CCCO1 + ClCl = CC(=O)C(Cl)C1CCCO1 + Cl | chlorination of a saturated carbon | -28.4 | -27.0 | 19.8 |
| CC(=O)CC1CCCO1 + ClCl = O=C(CCl)CC1CCCO1 + Cl | chlorination of a saturated carbon | -25.2 | -24.3 | 17.8 |
| CC(=O)CC1CCCO1 + O = CC(O)(O)CC1CCCO1 | hydration of the carbonyl group | -8.0 | 4.7 | -3.5 |
| CC(=O)CC1CCCO1 + CN = CN=C(C)CC1CCCO1 + O | imine formation with methylamine | -0.2 | 1.8 | -1.3 |
| CC(=O)CC1CCCO1 + CO = COC(C)(O)CC1CCCO1 | addition of methanol to the carbonyl group | -11.3 | 3.0 | -2.2 |
| CC(=O)CC1CCCO1 + C#N = CC(O)(C#N)CC1CCCO1 | addition of hydrogen cyanide to the carbonyl group | -14.2 | -1.7 | 1.2 |
| NS(=O)(=O)C1(O)OCC(C(=O)O)CCC1CCl = NS(=O)(=O)C1=C(CCl)CCC(C(=O)O)CO1 + O | loss of water | 17.4 | 5.1 | -3.7 |
| NS(=O)(=O)C1(O)OCC(C(=O)O)CCC1CCl + C = CC1CCC(CCl)C(O)(S(N)(=O)=O)OC1 + O=CO | exchange of groups with methane | 7.3 | 5.0 | -3.7 |
| NS(=O)(=O)C1(O)OCC(C(=O)O)CCC1CCl = NS(=O)(=O)C1(O)OCCCCC1CCl + O=C=O | loss of carbon dioxide | -5.4 | -16.4 | 12.0 |
| NS(=O)(=O)C1(O)OCC(C(=O)O)CCC1CCl + ClCl = NS(=O)(=O)C1(O)OC(Cl)C(C(=O)O)CCC1CCl + Cl | chlorination of a saturated carbon | -27.0 | -26.1 | 19.1 |
| NS(=O)(=O)C1(O)OCC(C(=O)O)CCC1CCl + CO = COC(=O)C1CCC(CCl)C(O)(S(N)(=O)=O)OC1 + O | esterification with methanol | -1.6 | -0.1 | 0.1 |
| NS(=O)(=O)C1(O)OCC(C(=O)O)CCC1CCl + CN = CNC(=O)C1CCC(CCl)C(O)(S(N)(=O)=O)OC1 + O | condensation of the acid with methylamine | -4.9 | -4.3 | 3.2 |
| NS(=O)(=O)C1(O)OCC(C(=O)O)CCC1CCl = C=C1CCC(C(=O)O)COC1(O)S(N)(=O)=O + Cl | loss of hydrogen chloride | 11.8 | 0.9 | -0.7 |
| NS(=O)(=O)C1(O)OCC(C(=O)O)CCC1CCl + O = NS(=O)(=O)C1(O)OCC(C(=O)O)CCC1CO + Cl | exchange of chlorine for hydroxyl | 6.5 | 7.0 | -5.2 |
| O=S(=O)(CC(F)(F)F)NCS + ClCl = O=S(=O)(NCS)C(Cl)C(F)(F)F + Cl | chlorination of a saturated carbon | -20.2 | -19.3 | 14.1 |
| O=S(=O)(CC(F)(F)F)NCS + C = CCS(=O)(=O)NCS + FC(F)F | exchange of groups with methane | 1.2 | -0.8 | 0.6 |
| O=S(=O)(CC(F)(F)F)NCS + ClCl = O=S(=O)(CC(F)(F)F)NC(S)Cl + Cl | chlorination of a saturated carbon | -26.7 | -26.0 | 19.1 |
| O=S(=O)(CC(F)(F)F)NCS + C = CC(F)(F)F + CS(=O)(=O)NCS | exchange of groups with methane | -6.0 | -7.8 | 5.7 |